## Tautomers (calculated, gas phase, 298.15 K, machine-learned potential, ±0.4 kcal/mol)

{"tautomer_a": "C=C(O)OC(C[SiH3])SC", "tautomer_b": "CSC(C[SiH3])OC(C)=O", "delta_h_a_to_b_kcal_per_mol": -26.2, "delta_g_a_to_b_kcal_per_mol": -26.9, "b_at_equilibrium": ">99"}
{"tautomer_a": "C=C(O)C(C)(C)CC", "tautomer_b": "CCC(C)(C)C(C)=O", "delta_h_a_to_b_kcal_per_mol": -11.0, "delta_g_a_to_b_kcal_per_mol": -12.0, "b_at_equilibrium": ">99"}
{"tautomer_a": "CCC(C)(C)C=C(O)O", "tautomer_b": "CCC(C)(C)CC(=O)O", "delta_h_a_to_b_kcal_per_mol": -26.7, "delta_g_a_to_b_kcal_per_mol": -26.0, "b_at_equilibrium": ">99"}